Enthalpies of homolysis (calculated, gas phase, 298.15 K, ±0.5 kcal/mol):

O=CN(CO)CC(F)(F)F

bond	radicals formed	enthalpy of homolysis (kcal/mol)
C-F	O=CN(CO)C[C](F)F + [F] (fluorine atom)	127.5
O-H	[O]CN(C=O)CC(F)(F)F + [H] (hydrogen atom)	107.0
C-H	O=CN([CH]C(F)(F)F)CO + [H] (hydrogen atom)	96.7
C-H	O=CN([CH]O)CC(F)(F)F + [H] (hydrogen atom)	96.4
C-N	O=C[N]CC(F)(F)F + [CH2]O	95.5
C-H	O=[C]N(CO)CC(F)(F)F + [H] (hydrogen atom)	95.0
C-N	[CH]=O (formyl radical) + OC[N]CC(F)(F)F	94.5
C-N	O=C[N]CO + [CH2]C(F)(F)F	94.1
C-O	[CH2]N(C=O)CC(F)(F)F + [OH] (hydroxyl radical)	92.5
C-C	[CH2]N(C=O)CO + F[C](F)F	91.8

O=CN(CO)CC(F)F

bond	radicals formed	enthalpy of homolysis (kcal/mol)
C-F	O=CN(CO)C[CH]F + [F] (fluorine atom)	121.8
O-H	[O]CN(C=O)CC(F)F + [H] (hydrogen atom)	107.0
C-H	O=CN(CO)C[C](F)F + [H] (hydrogen atom)	103.4
C-N	O=C[N]CC(F)F + [CH2]O	97.4
C-H	O=CN([CH]C(F)F)CO + [H] (hydrogen atom)	96.5
C-H	O=CN([CH]O)CC(F)F + [H] (hydrogen atom)	95.6
C-N	O=C[N]CO + [CH2]C(F)F	95.4
C-H	O=[C]N(CO)CC(F)F + [H] (hydrogen atom)	95.3
C-N	[CH]=O (formyl radical) + OC[N]CC(F)F	95.1
C-O	[CH2]N(C=O)CC(F)F + [OH] (hydroxyl radical)	92.4
C-C	[CH2]N(C=O)CO + F[CH]F	88.5

O=CN(CO)CC1CCC1

bond	radicals formed	enthalpy of homolysis (kcal/mol)
O-H	[O]CN(C=O)CC1CCC1 + [H] (hydrogen atom)	107.7
C-H	O=CN(CO)CC1[CH]CC1 + [H] (hydrogen atom)	100.4
C-H	O=CN(CO)CC1C[CH]C1 + [H] (hydrogen atom)	100.0
C-H	O=CN(CO)C[C]1CCC1 + [H] (hydrogen atom)	98.7
C-N	[CH]=O (formyl radical) + OC[N]CC1CCC1	95.7
C-H	O=CN([CH]C1CCC1)CO + [H] (hydrogen atom)	95.7
C-H	O=[C]N(CO)CC1CCC1 + [H] (hydrogen atom)	95.3
C-N	O=C[N]CC1CCC1 + [CH2]O	95.1
C-N	O=C[N]CO + [CH2]C1CCC1	94.5
C-H	O=CN([CH]O)CC1CCC1 + [H] (hydrogen atom)	92.7
C-O	[CH2]N(C=O)CC1CCC1 + [OH] (hydroxyl radical)	92.1
C-C	[CH2]N(C=O)CO + [CH]1CCC1	85.4